Calculated positions (Å) and forces (kJ/mol/Å, ±0.9), distorted molecules. Atoms in the order of the SMILES, hydrogens last

O=C(CCO)/N=C/CCO

Energy above the relaxed shape: 898.1 kJ/mol

atom x y z Fx Fy Fz
O1 -1.053 1.156 1.678 355.9 -612.3 -339.8
C2 -0.241 0.109 1.019 -4.6 757.2 381.2
C3 0.989 -0.722 2.019 -145.8 38.1 -1646.1
C4 0.753 -0.608 3.287 -777.1 382.9 508.7
O5 -0.591 -1.117 3.635 -63.5 286.6 -96.1
N6 0.164 0.414 -0.356 -605.5 -309.6 -151.5
C7 -1.064 0.116 -1.168 711.0 167.7 557.8
C8 -1.054 0.315 -2.532 -33.2 -502.5 -352.7
C9 0.258 0.597 -3.117 94.8 513.2 -323.9
O10 1.194 -0.453 -2.944 -102.5 253.9 495.7
H11 0.690 -1.649 1.248 150.6 98.5 307.6
H12 1.879 -0.207 1.471 -116.3 -93.8 143.5
H13 1.366 -1.216 3.612 559.7 -561.3 476.1
H14 0.918 0.369 3.687 2.3 65.0 25.7
H15 -1.221 -0.336 3.319 185.6 -226.5 82.3
H16 -1.879 -0.027 -0.566 -214.9 -65.9 95.3
H17 -1.847 0.963 -2.655 -158.0 163.0 -126.7
H18 -1.349 -0.779 -3.071 7.9 247.4 140.3
H19 0.481 1.711 -2.587 50.1 -267.0 -108.7
H20 0.177 1.000 -4.327 15.1 -162.8 316.5
H21 1.170 -0.216 -1.792 88.7 -171.9 -385.0

C=C=COC(F)(F)F

Energy above the relaxed shape: 19.4 kJ/mol

atom x y z Fx Fy Fz
C1 0.372 2.696 -0.081 -36.8 -91.8 -74.6
C2 0.026 1.436 -0.048 -66.5 -242.6 78.1
C3 -0.411 0.167 0.115 89.9 241.3 -24.1
O4 0.215 -0.880 -0.562 12.5 194.5 -68.9
C5 0.028 -2.067 -0.072 91.5 -206.1 28.7
F6 0.500 -2.182 1.187 -13.8 -10.0 -38.5
F7 -1.233 -2.442 -0.048 -78.0 -10.5 17.3
F8 0.683 -2.938 -0.864 -20.3 43.3 62.0
H9 1.110 3.132 0.533 55.9 23.8 74.0
H10 -0.006 3.271 -0.889 -32.6 66.0 -45.3
H11 -1.245 -0.078 0.753 -1.7 -7.7 -8.8

C[C@H](F)C[C@@H]1CO1

Energy above the relaxed shape: 292.0 kJ/mol

atom x y z Fx Fy Fz
C1 1.544 0.187 -1.651 473.9 -95.0 130.5
C2 0.962 -0.456 -0.302 -740.0 -36.9 -1478.4
F3 0.834 -1.845 -0.761 -10.0 160.4 172.3
C4 -0.386 0.259 -0.240 137.7 -385.5 294.6
C5 -1.018 -0.432 0.900 -255.5 88.9 455.4
C6 -1.802 0.460 1.896 -190.4 -207.0 72.6
O7 -0.510 0.088 2.247 31.2 -37.5 -114.2
H8 1.939 1.234 -1.629 -68.0 -62.4 60.0
H9 2.546 -0.419 -1.798 -158.1 103.8 5.4
H10 1.073 0.082 -2.596 -131.3 -44.5 -23.3
H11 1.541 -0.325 0.363 713.8 94.2 897.0
H12 -1.021 0.000 -1.011 -64.1 12.3 -232.3
H13 -0.171 1.264 -0.050 -25.2 146.2 15.2
H14 -1.230 -1.572 0.984 55.4 221.1 -62.4
H15 -2.086 1.485 1.749 80.8 64.7 -74.2
H16 -2.653 0.089 2.593 149.8 -22.9 -118.1